**Bond dissociation enthalpies of N#CCC=COCCCl (calculated, isolated molecules, 298.15 K, from a machine-learned potential, ±2 kJ/mol)**

bond: radicals formed | bond dissociation enthalpy (kJ/mol)
C-H: N#CC[C]=COCCCl + hydrogen atom ([H]) | 468.8
C-H: N#CCC=[C]OCCCl + hydrogen atom ([H]) | 459.3
C-C: [C]#N + [CH2]C=COCCCl | 438.5
C-O: [CH]=CCC#N + [O]CCCl | 422.0
C-H: N#CCC=COC[CH]Cl + hydrogen atom ([H]) | 413.4
C-H: N#CCC=CO[CH]CCl + hydrogen atom ([H]) | 401.7
C-C: [CH2]C#N + [CH]=COCCCl | 395.7
C-C: [CH2]OC=CCC#N + [CH2]Cl | 362.3
C-Cl: [CH2]COC=CCC#N + chlorine atom ([Cl]) | 353.7
C-H: N#C[CH]C=COCCCl + hydrogen atom ([H]) | 335.8
C-O: N#CCC=C[O] + [CH2]CCl | 263.8